Reaction enthalpies from bond strengths (computed, isolated molecules, 298.15 K, bond dissociation enthalpies in kcal/mol, ±0.5 kcal/mol)

NCc1ccnc(O)c1 + ClCl -> Oc1cc(Cl)ccn1 + NCCl; broken C-C in NCc1ccnc(O)c1 95.7, Cl-Cl in ClCl 57.8; formed C-Cl in Oc1cc(Cl)ccn1 96.4, C-Cl in NCCl 81.9; ΔH 153.5 - 178.3 = -24.8 kcal/mol

OCCc1ccnc(O)c1 + CCl -> CC(CO)c1ccnc(O)c1 + Cl; broken C-H in OCCc1ccnc(O)c1 91.5, C-Cl in CCl 83.6; formed C-C in CC(CO)c1ccnc(O)c1 80.6, H-Cl in Cl 103.0; ΔH 175.1 - 183.6 = -8.5 kcal/mol